# Computed conformers (isolated molecules, atoms numbered as in the SMILES, hydrogens last, from a machine-learned potential, ±0.4 kJ/mol)

## O=C(CN[C@H](F)C(=O)OC(F)(F)F)c1nnsn1

conformer	shape	ΔE (kJ/mol)
1	O1-C2-C3-N4 -10°; C2-C3-N4-C5 165°; C3-N4-C5-F6 -62°; N4-C5-C7-O8 27°; C5-C7-O9-C10 -177°	0.0
2	O1-C2-C3-N4 -10°; C2-C3-N4-C5 160°; C3-N4-C5-F6 -62°; N4-C5-C7-O8 23°; C5-C7-O9-C10 -175°	0.2
3	O1-C2-C3-N4 -133°; C2-C3-N4-C5 63°; C3-N4-C5-F6 -66°; N4-C5-C7-O8 -123°; C5-C7-O9-C10 -180°	0.3
4	O1-C2-C3-N4 5°; C2-C3-N4-C5 -146°; C3-N4-C5-F6 55°; N4-C5-C7-O8 16°; C5-C7-O9-C10 -176°; hydrogen bond N4-H···O1 2.14 Å	2.0
5	O1-C2-C3-N4 7°; C2-C3-N4-C5 -72°; C3-N4-C5-F6 -60°; N4-C5-C7-O8 26°; C5-C7-O9-C10 -176°	2.7

## CCOC[C@](O)(S)[C@@H](NC)c1nnc[nH]1

conformer	shape	ΔE (kJ/mol)
1	C1-C2-O3-C4 179°; C2-O3-C4-C5 173°; O3-C4-C5-O6 -73°; C4-C5-O6-H23 170°; C4-C5-S7-H24 164°; hydrogen bond O6-H···N12 1.87 Å	0.0
2	C1-C2-O3-C4 -178°; C2-O3-C4-C5 177°; O3-C4-C5-O6 -55°; C4-C5-O6-H23 33°; C4-C5-S7-H24 -84°; hydrogen bond O6-H···O3 2.11 Å; hydrogen bond N9-H···N12 2.14 Å; hydrogen bond N15-H···O6 2.14 Å	2.2
3	C1-C2-O3-C4 179°; C2-O3-C4-C5 -177°; O3-C4-C5-O6 53°; C4-C5-O6-H23 -46°; C4-C5-S7-H24 37°; hydrogen bond O6-H···O3 2.13 Å; hydrogen bond N15-H···O6 2.19 Å	3.2
4	C1-C2-O3-C4 -178°; C2-O3-C4-C5 94°; O3-C4-C5-O6 -72°; C4-C5-O6-H23 161°; C4-C5-S7-H24 77°; hydrogen bond O6-H···N12 1.97 Å	5.4
5	C1-C2-O3-C4 69°; C2-O3-C4-C5 169°; O3-C4-C5-O6 48°; C4-C5-O6-H23 -46°; C4-C5-S7-H24 -174°; hydrogen bond O6-H···O3 2.10 Å; hydrogen bond N15-H···O6 2.21 Å	6.5

## CC(=O)N[C@H](O)[C@H](O)C[N+](=O)[O-]

conformer	shape	ΔE (kJ/mol)
1	C1-C2-N4-C5 -176°; C2-N4-C5-O6 -57°; N4-C5-O6-H18 58°; N4-C5-C7-O8 -50°; C5-C7-O8-H20 -78°; hydrogen bond O6-H···O3 2.00 Å; hydrogen bond O8-H···O12 1.99 Å	0.0
2	C1-C2-N4-C5 -178°; C2-N4-C5-O6 -58°; N4-C5-O6-H18 60°; N4-C5-C7-O8 -179°; C5-C7-O8-H20 -40°; hydrogen bond N4-H···O11 1.98 Å; hydrogen bond O6-H···O3 2.04 Å; hydrogen bond O8-H···O6 2.16 Å	2.8
3	C1-C2-N4-C5 176°; C2-N4-C5-O6 -62°; N4-C5-O6-H18 64°; N4-C5-C7-O8 56°; C5-C7-O8-H20 56°; hydrogen bond O6-H···O3 2.21 Å	7.4
4	C1-C2-N4-C5 177°; C2-N4-C5-O6 51°; N4-C5-O6-H18 -50°; N4-C5-C7-O8 -60°; C5-C7-O8-H20 -76°; hydrogen bond O6-H···O3 1.94 Å; hydrogen bond O8-H···O12 2.02 Å	7.7
5	C1-C2-N4-C5 -179°; C2-N4-C5-O6 47°; N4-C5-O6-H18 -49°; N4-C5-C7-O8 43°; C5-C7-O8-H20 27°; hydrogen bond N4-H···O11 2.28 Å; hydrogen bond O6-H···O3 1.95 Å; hydrogen bond O8-H···O3 1.90 Å	11.5

## CC(=O)N[C@H](O)[C@@H](O)C[N+](=O)[O-]

conformer	shape	ΔE (kJ/mol)
1	C1-C2-N4-C5 -169°; C2-N4-C5-O6 74°; N4-C5-O6-H18 -97°; N4-C5-C7-O8 90°; C5-C7-O8-H20 -68°; hydrogen bond O6-H···O8 2.03 Å; hydrogen bond O8-H···O3 1.76 Å	0.0
2	C1-C2-N4-C5 176°; C2-N4-C5-O6 -58°; N4-C5-O6-H18 61°; N4-C5-C7-O8 61°; C5-C7-O8-H20 47°; hydrogen bond O6-H···O3 2.11 Å; hydrogen bond O8-H···O6 2.25 Å	1.4
3	C1-C2-N4-C5 176°; C2-N4-C5-O6 -58°; N4-C5-O6-H18 61°; N4-C5-C7-O8 61°; C5-C7-O8-H20 47°; hydrogen bond O6-H···O3 2.12 Å; hydrogen bond O8-H···O6 2.26 Å	1.5
4	C1-C2-N4-C5 173°; C2-N4-C5-O6 50°; N4-C5-O6-H18 -47°; N4-C5-C7-O8 173°; C5-C7-O8-H20 -39°; hydrogen bond O6-H···O3 1.90 Å; hydrogen bond O8-H···O6 2.14 Å	2.2
5	C1-C2-N4-C5 -173°; C2-N4-C5-O6 -59°; N4-C5-O6-H18 58°; N4-C5-C7-O8 -61°; C5-C7-O8-H20 94°; hydrogen bond N4-H···O11 2.28 Å; hydrogen bond O6-H···O3 2.00 Å; hydrogen bond O8-H···O11 1.96 Å	5.6